## Conformers, calculated (gas phase, atoms numbered as in the SMILES, hydrogens last, machine-learned potential, ±0.004 eV)

### CC[C@@H]1C[N@@]1C(C)(C)C

conformer  shape                               relative energy (eV)
1          C1-C2-C3-C4 150°; C4-N5-C6-C7 159°  0.000
2          C1-C2-C3-C4 -87°; C4-N5-C6-C7 -87°  0.022
3          C1-C2-C3-C4 26°; C4-N5-C6-C7 -79°   0.046

### CC[C@@H]1C[N@]1C(C)(C)C

conformer  shape                                 relative energy (eV)
1          C1-C2-C3-C4 -100°; C4-N5-C6-C7 -159°  0.000
2          C1-C2-C3-C4 -87°; C4-N5-C6-C7 -15°    0.016
3          C1-C2-C3-C4 154°; C4-N5-C6-C7 -48°    0.022
4          C1-C2-C3-C4 175°; C4-N5-C6-C7 105°    0.067
5          C1-C2-C3-C4 19°; C4-N5-C6-C7 0°       0.238

### CC[C@@H]1C[N@@]1CC

conformer  shape                               relative energy (eV)
1          C1-C2-C3-C4 149°; C4-N5-C6-C7 155°  0.000
2          C1-C2-C3-C4 -86°; C4-N5-C6-C7 155°  0.024
3          C1-C2-C3-C4 -89°; C4-N5-C6-C7 -88°  0.028
4          C1-C2-C3-C4 26°; C4-N5-C6-C7 154°   0.045
5          C1-C2-C3-C4 25°; C4-N5-C6-C7 -86°   0.049

### CC[C@@H]1C[N@]1CC

conformer  shape                                relative energy (eV)
1          C1-C2-C3-C4 152°; C4-N5-C6-C7 88°    0.000
2          C1-C2-C3-C4 -94°; C4-N5-C6-C7 90°    0.004
3          C1-C2-C3-C4 -88°; C4-N5-C6-C7 -156°  0.005
4          C1-C2-C3-C4 154°; C4-N5-C6-C7 -175°  0.041

### CC[C@@H]1C[N@@]1Cl

conformer  shape             relative energy (eV)
1          C1-C2-C3-C4 150°  0.000
2          C1-C2-C3-C4 -87°  0.017
3          C1-C2-C3-C4 27°   0.039